A relaxed molecule: calculated positions (Å); atoms in the order of the SMILES, hydrogens last

23
C6H13NO2Si
C -0.489 0.771 2.240
Si 0.437 -0.485 1.222
C -0.521 -2.076 1.066
C 2.146 -0.781 1.891
C 0.706 0.249 -0.545
O 1.812 0.474 -1.010
C -0.522 0.576 -1.408
O -1.625 0.386 -0.937
C -0.294 1.121 -2.800
N -1.492 1.397 -3.562
H -0.624 0.403 3.260
H -1.472 0.964 1.813
H 0.054 1.714 2.297
H 0.004 -2.798 0.441
H -0.662 -2.530 2.049
H -1.502 -1.891 0.631
H 2.723 0.143 1.913
H 2.689 -1.496 1.275
H 2.096 -1.177 2.907
H 0.339 0.410 -3.335
H 0.313 2.023 -2.708
H -2.074 2.051 -3.056
H -2.045 0.554 -3.645

Bonds of each atom but hydrogen, with their lengths:
C1: Si2 1.863, H11 1.093, H12 1.089, H13 1.090
Si2: C1 1.863, C3 1.864, C4 1.859, C5 1.932
C3: Si2 1.864, H14 1.090, H15 1.092, H16 1.089
C4: Si2 1.859, H17 1.090, H18 1.089, H19 1.092
C5: Si2 1.932, O6 1.221, C7 1.536
O6: C5 1.221
C7: C5 1.536, O8 1.214, C9 1.512
O8: C7 1.214
C9: C7 1.512, N10 1.446, H20 1.092, H21 1.091
N10: C9 1.446, H22 1.011, H23 1.012

Double bonds: C5=O6, C7=O8

SMILES: C[Si](C)(C)C(=O)C(=O)CN